Calculated proton affinities of C=Cc1cocc1SC (gas phase, 298.15 K, ±0.02 eV)

ion formed        atom  proton affinity (eV)
C=Cc1cocc1[SH+]C  S     8.616